**Geometry, calculated (isolated molecules, Å, at the energy minimum)**

C[C@H]1C[C@H]2CCO[C@]2(NS(=O)(=O)[C@@H]2CCCc3nc[nH]c32)C1, C15H23N3O3S

45
C[C@H]1C[C@H]2CCO[C@]2(NS(=O)(=O)[C@@H]2CCCc3nc[nH]c32)C1
C -2.358 2.400 -2.684
C -2.923 1.233 -1.885
C -2.364 -0.149 -2.364
C -2.165 -0.874 -1.046
C -1.286 -2.050 -0.665
C -1.136 -1.788 0.857
O -1.549 -0.413 1.115
C -1.631 0.207 -0.126
N -0.259 0.567 -0.579
S 0.614 1.747 0.142
O -0.126 2.258 1.258
O 1.081 2.625 -0.888
C 2.056 0.932 0.814
C 2.885 0.240 -0.272
C 3.984 -0.627 0.347
C 3.409 -1.790 1.160
C 2.326 -1.272 2.044
N 1.804 -1.910 3.145
C 0.899 -1.078 3.618
N 0.828 0.071 2.900
C 1.724 -0.056 1.869
C -2.620 1.338 -0.351
H -1.281 2.498 -2.537
H -2.545 2.268 -3.750
H -2.815 3.340 -2.375
H -4.005 1.223 -2.017
H -1.428 -0.023 -2.916
H -3.054 -0.654 -3.036
H -3.163 -1.072 -0.642
H -0.318 -2.010 -1.163
H -1.740 -3.018 -0.861
H -0.110 -1.919 1.198
H -1.793 -2.422 1.447
H -0.157 0.646 -1.581
H 2.606 1.787 1.224
H 3.308 0.994 -0.933
H 2.221 -0.395 -0.865
H 4.605 -0.005 0.998
H 4.631 -1.005 -0.444
H 4.185 -2.267 1.758
H 3.012 -2.556 0.488
H 0.274 -1.256 4.474
H 0.124 0.789 2.955
H -3.514 1.135 0.238
H -2.235 2.313 -0.068

Rotational constants (GHz): 0.467, 0.230, 0.201

C[C@H]1C[C@H]2CCO[C@@]2(NS(=O)(=O)[C@H]2CCCc3nc[nH]c32)C1, C15H23N3O3S

45
C[C@H]1C[C@H]2CCO[C@@]2(NS(=O)(=O)[C@H]2CCCc3nc[nH]c32)C1
C 0.706 1.644 -4.327
C -0.094 0.888 -3.285
C -0.549 -0.504 -3.727
C -0.951 -1.220 -2.432
C -0.484 -2.671 -2.307
C 0.845 -2.522 -1.582
O 0.616 -1.478 -0.637
C -0.179 -0.470 -1.296
N -1.105 0.095 -0.349
S -0.905 1.354 0.690
O -0.473 2.494 -0.056
O -2.130 1.385 1.423
C 0.454 0.918 1.793
C 0.744 2.091 2.748
C -0.198 2.126 3.955
C -0.075 0.870 4.822
C -0.065 -0.334 3.946
N -0.255 -1.632 4.356
C -0.139 -2.352 3.261
N 0.119 -1.593 2.166
C 0.169 -0.290 2.600
C 0.689 0.561 -2.018
H 0.116 1.815 -5.227
H 1.029 2.613 -3.947
H 1.596 1.078 -4.610
H -0.971 1.476 -2.999
H 0.301 -1.018 -4.189
H -1.357 -0.485 -4.457
H -2.021 -1.122 -2.264
H -1.171 -3.252 -1.692
H -0.384 -3.164 -3.272
H 1.162 -3.404 -1.031
H 1.644 -2.234 -2.272
H -1.788 -0.553 0.020
H 1.294 0.770 1.108
H 0.696 3.027 2.193
H 1.774 1.968 3.092
H 0.027 3.012 4.548
H -1.224 2.221 3.602
H -0.901 0.810 5.531
H 0.846 0.902 5.412
H -0.234 -3.423 3.208
H 0.275 -1.883 1.210
H 1.619 0.057 -2.297
H 0.932 1.429 -1.415

Rotational constants (GHz): 0.503, 0.199, 0.159

C[C@H]1C[C@@H]2CCO[C@]2(NS(=O)(=O)[C@H]2CCCc3nc[nH]c32)C1, C15H23N3O3S

45
C[C@H]1C[C@@H]2CCO[C@]2(NS(=O)(=O)[C@H]2CCCc3nc[nH]c32)C1
C -3.119 3.554 0.797
C -1.953 2.989 0.009
C -0.728 3.904 -0.045
C 0.400 2.996 -0.545
C 0.496 2.896 -2.074
C 0.612 1.401 -2.306
O -0.234 0.833 -1.311
C -0.025 1.561 -0.102
N 1.022 0.965 0.717
S 0.885 -0.453 1.526
O 2.181 -0.692 2.075
O -0.264 -0.361 2.377
C 0.499 -1.724 0.323
C 1.655 -1.957 -0.652
C 1.453 -3.248 -1.451
C 1.487 -4.487 -0.553
C 0.622 -4.245 0.635
N 0.117 -5.205 1.481
C -0.596 -4.539 2.362
N -0.596 -3.202 2.122
C 0.199 -3.004 1.018
C -1.364 1.714 0.610
H -3.481 4.482 0.355
H -2.817 3.765 1.824
H -3.950 2.851 0.829
H -2.278 2.773 -1.013
H -0.866 4.778 -0.681
H -0.508 4.255 0.966
H 1.363 3.262 -0.111
H -0.421 3.266 -2.532
H 1.335 3.458 -2.480
H 0.255 1.062 -3.275
H 1.645 1.057 -2.174
H 1.965 1.082 0.374
H -0.375 -1.329 -0.203
H 1.729 -1.105 -1.328
H 2.583 -2.023 -0.081
H 0.491 -3.202 -1.968
H 2.226 -3.318 -2.217
H 1.141 -5.367 -1.095
H 2.512 -4.692 -0.234
H -1.132 -4.971 3.188
H -0.986 -2.467 2.687
H -1.192 1.857 1.677
H -1.989 0.832 0.481

Rotational constants (GHz): 0.534, 0.170, 0.151